**Proton affinities, computed (gas phase, 298.15 K, ±0.5 kcal/mol)**

CP(C)CCN=[N+]=[N-]:

ion formed,atom,proton affinity (kcal/mol)
C[PH+](C)CCN=[N+]=[N-],P,228.6

COC(=O)CC(F)F:

ion formed,atom,proton affinity (kcal/mol)
COC(=[OH+])CC(F)F,O,194.3
C[OH+]C(=O)CC(F)F,O,176.2

CCCC(=NC)OC:

ion formed,atom,proton affinity (kcal/mol)
CCCC(=[NH+]C)OC,N,233.4

CC(C=O)S(C)=O:

ion formed,atom,proton affinity (kcal/mol)
CC(C=O)S(C)=[OH+],O,212.4

COOC(=O)C[N+](=O)[O-]:

ion formed,atom,proton affinity (kcal/mol)
COOC(=[OH+])C[N+](=O)[O-],O,188.5